Calculated positions (Å) and forces (eV/Å, ±0.009), distorted molecules. Atoms in the order of the SMILES, hydrogens last

# CC(=O)N[C@H]1NC(=O)[C@@H]1S

Energy above the relaxed shape: 3.46 eV

{"atoms": ["C", "C", "O", "N", "C", "N", "C", "O", "C", "S", "H", "H", "H", "H", "H", "H", "H", "H"],
 "positions": [[-1.07, -1.14, -2.76], [-0.01, -0.94, -1.62], [1.08, -1.07, -1.75], [-0.61, -0.52, -0.41], [0.45, -0.27, 0.67], [1.24, 0.97, 0.33], [0.79, 1.65, 1.45], [1.17, 2.72, 2.09], [-0.18, 0.59, 1.8], [-0.07, -0.36, 3.63], [-2.08, -1.41, -2.37], [-0.53, -1.76, -3.48], [-1.24, -0.09, -3.16], [-1.55, -0.09, -0.4], [0.94, -0.99, 0.84], [2.05, 0.98, -0.21], [-1.27, 0.85, 1.8], [0.47, 0.97, 4.11]],
 "forces": [[0.08, 2.18, 1.07], [-13.45, 1.88, 1.2], [11.6, -1.54, -1.15], [1.74, -0.65, 0.72], [-9.46, 12.17, -4.35], [-1.71, -0.94, 1.85], [2.93, 4.39, 2.99], [-1.7, -4.56, -3.22], [-1.37, -2.38, 2.17], [1.36, 4.29, -1.33], [1.05, -0.54, -0.55], [-0.73, -0.31, -0.39], [0.44, -1.3, 0.11], [1.41, -0.49, 0.18], [6.48, -9.75, 2.41], [1.22, 0.48, -0.64], [1.1, -0.32, -0.49], [-0.98, -2.63, -0.56]]}

# O=C(C[N+](=O)[O-])/N=C\CF

Energy above the relaxed shape: 4.27 eV

{"atoms": ["O", "C", "C", "N", "O", "O", "N", "C", "C", "F", "H", "H", "H", "H", "H"],
 "positions": [[-0.19, -1.8, -0.78], [0.14, -0.78, -0.68], [1.71, -0.49, -1.02], [2.03, 0.61, 0.07], [1.5, 0.96, 1.13], [2.52, 1.57, -0.68], [-0.66, 0.24, -1.19], [-1.46, 0.71, -0.22], [-1.65, -0.03, 1.11], [-2.47, 0.83, 1.8], [2.28, -1.47, -0.41], [1.9, -0.16, -2.0], [-2.25, 1.52, -0.51], [-2.22, -0.89, 1.0], [-0.78, -0.22, 1.8]],
 "forces": [[-4.73, -15.45, 0.75], [6.46, 11.89, -4.05], [-0.27, -3.55, 8.33], [0.15, 5.82, -4.58], [0.4, -2.55, -0.32], [0.13, -1.92, 2.02], [-2.57, 3.98, 4.11], [0.56, -1.17, -3.34], [1.09, 2.73, 0.96], [-0.67, 0.56, 0.97], [-1.45, 2.49, -2.77], [0.54, 0.34, -0.76], [1.56, -1.48, 0.83], [-0.69, -1.89, -0.66], [-0.52, 0.18, -1.48]]}

# C=C[C@H]1C[C@H]1/C=C\CF

Energy above the relaxed shape: 0.63 eV

{"atoms": ["C", "C", "C", "C", "C", "C", "C", "C", "F", "H", "H", "H", "H", "H", "H", "H", "H", "H", "H", "H"],
 "positions": [[-2.42, -0.86, -2.11], [-1.44, -0.69, -1.23], [-1.61, 0.33, -0.1], [-0.82, -0.08, 1.19], [-0.25, 1.0, 0.33], [1.01, 0.82, -0.44], [2.17, 0.33, 0.02], [2.42, -0.08, 1.43], [2.6, -1.47, 1.49], [-3.34, -0.28, -2.06], [-2.33, -1.58, -2.92], [-0.54, -1.28, -1.31], [-2.42, 0.83, -0.03], [-1.3, 0.19, 2.11], [-0.29, -1.03, 1.22], [-0.43, 2.02, 0.66], [0.97, 1.12, -1.48], [3.0, 0.23, -0.66], [1.58, 0.16, 2.08], [3.33, 0.37, 1.82]],
 "forces": [[0.06, -0.19, -0.2], [-1.18, 1.24, 0.73], [8.95, -5.5, -0.74], [-0.94, 0.93, -0.59], [-1.27, -0.03, 0.15], [-0.24, -0.04, -0.18], [-0.05, 0.0, 0.02], [-0.04, -0.01, 0.01], [0.01, -0.01, 0.0], [0.01, -0.02, -0.02], [-0.03, 0.0, -0.02], [0.01, 0.22, 0.28], [-5.47, 3.38, 0.51], [0.2, 0.04, 0.14], [-0.23, -0.09, -0.22], [0.18, 0.04, 0.17], [0.02, 0.01, -0.03], [0.0, 0.02, -0.01], [0.01, 0.01, 0.0], [0.01, 0.01, 0.0]]}

# C[S@](=O)CCOc1ccccc1

Energy above the relaxed shape: 7.18 eV

{"atoms": ["C", "S", "O", "C", "C", "O", "C", "C", "C", "C", "C", "C", "H", "H", "H", "H", "H", "H", "H", "H", "H", "H", "H", "H"],
 "positions": [[-2.41, -0.12, -1.79], [-1.59, -1.09, -2.94], [-1.42, -2.38, -2.44], [-0.04, -0.14, -2.61], [0.66, -0.42, -1.55], [0.25, 0.49, -0.4], [0.53, 0.42, 0.67], [1.3, -0.63, 1.33], [1.58, -0.56, 2.76], [1.13, 0.48, 3.41], [0.25, 1.41, 2.87], [0.16, 1.57, 1.61], [-2.08, -0.35, -0.83], [-2.44, 0.99, -2.0], [-3.42, -0.59, -2.01], [-0.02, 0.82, -2.81], [0.87, -0.68, -3.47], [1.65, -0.39, -1.33], [0.4, -1.58, -1.09], [1.77, -1.3, 0.65], [2.31, -1.39, 3.19], [1.37, 0.52, 4.58], [0.02, 2.34, 3.59], [-0.51, 2.38, 1.1]],
 "forces": [[-3.53, 0.95, -1.11], [1.64, 4.59, -3.05], [0.46, -4.09, 1.93], [0.69, -4.6, -9.08], [0.66, -5.47, 11.19], [-5.88, 1.75, -19.11], [6.05, -0.96, 21.17], [-0.89, 1.91, -0.27], [2.69, -4.04, -3.34], [-0.22, 0.51, 6.39], [1.08, 3.84, 6.1], [-2.87, -0.52, -7.76], [0.44, -0.26, 1.73], [0.14, -1.49, 0.05], [0.3, 1.04, 1.11], [-0.68, 4.73, -1.52], [-2.82, 1.53, 1.79], [3.15, 0.3, -1.11], [0.37, 2.61, -1.3], [0.2, -0.9, 0.21], [-1.79, 2.06, -0.76], [-0.68, 0.07, -2.67], [0.07, -2.24, -1.62], [1.42, -1.3, 1.04]]}

# CC(=O)O[C@](O)(C#N)C[Si](C)(C)C

Energy above the relaxed shape: 3.90 eV

{"atoms": ["C", "C", "O", "O", "C", "O", "C", "N", "C", "Si", "C", "C", "C", "H", "H", "H", "H", "H", "H", "H", "H", "H", "H", "H", "H", "H", "H", "H"],
 "positions": [[-0.83, 2.78, -2.53], [0.29, 1.84, -2.08], [1.49, 2.13, -2.31], [-0.02, 0.62, -1.44], [0.92, -0.19, -1.09], [1.96, 0.29, -0.28], [1.6, -0.66, -2.34], [2.18, -1.2, -3.26], [0.29, -1.24, -0.39], [-0.32, -0.91, 1.38], [-1.48, -2.19, 1.8], [1.04, -0.88, 2.57], [-1.22, 0.77, 1.36], [-1.54, 2.83, -1.75], [-0.45, 3.58, -2.75], [-1.35, 2.1, -3.38], [2.45, 1.06, -0.76], [1.08, -2.18, -0.23], [-0.65, -1.65, -1.05], [-2.59, -2.21, 1.12], [-2.0, -2.1, 2.76], [-1.21, -3.26, 1.78], [0.67, -0.71, 3.61], [1.64, -1.92, 2.65], [1.84, -0.1, 2.44], [-1.68, 1.0, 2.27], [-1.99, 0.82, 0.73], [-0.46, 1.51, 1.26]],
 "forces": [[-3.85, -11.78, 1.25], [3.62, 0.34, -0.48], [-3.39, -1.01, 0.93], [-4.36, 6.62, -2.0], [5.45, -1.1, -1.11], [1.03, 2.62, -0.57], [2.9, -3.11, -4.22], [-2.52, 2.4, 3.75], [-1.59, -6.69, 1.31], [-0.25, 1.95, -1.39], [-5.35, -2.36, -0.84], [2.83, -1.24, 1.79], [2.95, -1.49, 2.07], [-0.71, 0.24, 0.61], [3.59, 7.97, -2.76], [1.1, 2.14, 1.51], [-1.41, -2.03, 0.98], [-2.08, 2.3, -0.65], [2.35, 0.85, 1.6], [3.36, 0.31, 1.29], [0.63, 0.39, 0.19], [0.39, 0.36, -0.22], [-0.02, -0.2, -0.58], [-1.35, 2.09, -0.3], [-0.83, -0.7, -0.24], [-0.46, 0.02, 1.88], [-2.44, 0.3, -3.13], [0.39, 0.82, -0.67]]}

# Cc1ccc([C@H]2COC(=O)[C@@H]2N)cc1

Energy above the relaxed shape: 0.65 eV

{"atoms": ["C", "C", "C", "C", "C", "C", "C", "O", "C", "O", "C", "N", "C", "C", "H", "H", "H", "H", "H", "H", "H", "H", "H", "H", "H", "H", "H"],
 "positions": [[-2.99, -0.74, 2.94], [-1.86, -0.49, 2.04], [-0.85, 0.42, 2.37], [0.24, 0.52, 1.5], [0.32, -0.11, 0.27], [1.4, 0.18, -0.69], [2.16, -1.01, -1.15], [2.83, -0.66, -2.39], [2.18, 0.38, -2.89], [2.57, 1.01, -3.89], [1.04, 0.79, -2.07], [0.9, 2.25, -1.99], [-0.74, -0.93, -0.04], [-1.82, -1.16, 0.84], [-3.47, -1.69, 2.85], [-3.82, -0.02, 2.75], [-2.69, -0.56, 3.98], [-0.82, 0.85, 3.36], [1.08, 1.26, 1.77], [2.14, 0.88, -0.18], [2.92, -1.34, -0.47], [1.5, -1.89, -1.36], [0.18, 0.28, -2.4], [-0.01, 2.51, -1.75], [1.08, 2.6, -2.92], [-0.78, -1.45, -1.0], [-2.61, -1.83, 0.5]],
 "forces": [[-0.91, 1.82, 1.18], [-0.46, -0.07, 0.18], [0.49, -1.15, -0.18], [1.72, 2.21, 0.62], [-0.75, 0.61, 0.77], [1.71, 1.59, 0.21], [0.01, -2.36, -0.62], [-0.27, -0.28, 0.54], [1.99, 2.57, -3.37], [-0.9, -1.69, 2.04], [-0.62, 1.08, 2.41], [1.67, -1.02, -0.82], [-1.59, -1.45, -0.55], [1.29, 0.2, -1.58], [0.02, -1.02, -0.11], [0.53, -0.21, 0.05], [-0.2, -0.28, -0.19], [-0.06, 0.27, -0.18], [-1.27, -1.2, -0.31], [-0.96, -0.62, -0.72], [0.36, -0.08, 0.35], [0.4, 0.69, 0.12], [-1.02, -0.45, -0.6], [-1.59, 0.28, 0.47], [0.11, 0.26, -0.22], [0.14, 0.13, 0.13], [0.13, 0.16, 0.39]]}

# CN(C)c1cccc(OP(=O)(O)O)c1

Energy above the relaxed shape: 1.12 eV

{"atoms": ["C", "N", "C", "C", "C", "C", "C", "C", "O", "P", "O", "O", "O", "C", "H", "H", "H", "H", "H", "H", "H", "H", "H", "H", "H", "H"],
 "positions": [[-0.36, 3.32, -0.89], [0.32, 2.09, -0.56], [1.55, 1.83, -1.29], [-0.45, 1.0, -0.19], [-1.79, 1.16, 0.22], [-2.53, 0.06, 0.63], [-2.0, -1.22, 0.64], [-0.85, -1.34, 0.26], [-0.18, -2.66, 0.16], [1.2, -3.02, 0.82], [2.41, -2.38, 0.3], [0.92, -2.75, 2.35], [1.17, -4.59, 0.69], [0.08, -0.29, -0.22], [-1.08, 3.2, -1.71], [-0.9, 3.71, -0.03], [0.37, 4.07, -1.18], [1.37, 1.33, -2.24], [2.23, 1.23, -0.7], [2.04, 2.78, -1.49], [-2.25, 2.13, 0.23], [-3.55, 0.21, 0.95], [-2.56, -2.08, 0.95], [1.7, -2.4, 2.79], [1.87, -4.89, 0.1], [1.09, -0.49, -0.55]],
 "forces": [[-0.01, 0.04, -0.02], [-0.12, 0.11, 0.03], [-0.04, 0.03, 0.04], [1.17, -0.61, -0.32], [-0.85, -0.49, 0.38], [-0.39, 1.57, -0.11], [-9.16, -0.05, 3.15], [14.18, -1.1, -4.56], [-1.28, 0.71, 0.32], [-0.6, 0.4, -0.17], [0.07, -0.04, 0.01], [0.04, 0.01, 0.11], [0.07, -0.07, -0.02], [-2.75, -0.18, 0.95], [0.02, 0.02, 0.0], [0.01, 0.01, -0.02], [-0.02, 0.0, 0.0], [-0.02, -0.02, 0.0], [0.01, -0.02, 0.02], [0.0, -0.01, 0.0], [-0.04, 0.0, 0.02], [0.01, 0.02, -0.01], [-0.17, 0.07, 0.06], [0.02, -0.01, 0.01], [0.0, 0.0, 0.01], [-0.16, -0.38, 0.11]]}

# CC(=O)OC(=O)/C=C\[C@H](O)C#N

Energy above the relaxed shape: 0.34 eV

{"atoms": ["C", "C", "O", "O", "C", "O", "C", "C", "C", "O", "C", "N", "H", "H", "H", "H", "H", "H", "H"],
 "positions": [[-3.61, 1.21, 0.93], [-2.17, 0.8, 1.24], [-1.6, 1.02, 2.23], [-1.68, 0.16, 0.16], [-0.31, 0.2, -0.09], [0.37, 1.1, 0.27], [0.15, -1.02, -0.86], [1.43, -1.32, -0.97], [2.55, -0.5, -0.43], [2.85, 0.69, -1.04], [3.79, -1.37, -0.48], [4.73, -2.06, -0.52], [-4.06, 1.65, 1.83], [-4.18, 0.35, 0.6], [-3.61, 1.97, 0.12], [-0.65, -1.61, -1.29], [1.66, -2.2, -1.53], [2.33, -0.38, 0.66], [2.14, 1.27, -0.77]],
 "forces": [[0.29, 0.69, 0.31], [-3.36, 0.82, -1.83], [1.86, 0.33, 2.65], [1.26, -1.01, -1.32], [-0.88, -2.15, -0.72], [1.14, 1.45, 0.4], [-1.53, 1.26, 0.69], [-0.54, 0.03, -0.83], [1.61, -1.7, 1.86], [-0.28, 0.7, -0.5], [0.14, 0.07, 0.01], [-0.82, 0.57, 0.05], [0.24, -0.25, -0.44], [-0.08, -0.14, -0.1], [0.07, -0.55, 0.5], [0.3, -0.07, 0.08], [0.33, -0.5, -0.26], [0.25, 0.16, -0.5], [-0.01, 0.29, -0.06]]}